Conformers of C=C(/C=N\O)[C@@H]1Cc2ccccc2[C@@](F)(OC(F)(F)F)CS1 (calculated, gas phase, atoms numbered as in the SMILES, hydrogens last, machine-learned potential, ±0.1 kcal/mol)

conformer: shape | energy above the lowest (kcal/mol)
- 1: C1-C2-C3-N4 -147°; C3-N4-O5-H26 -179°; C1-C2-C6-C7 73°; C13-C14-O16-C17 -150°; C14-O16-C17-F18 -165° | 0.00
- 2: C1-C2-C3-N4 13°; C3-N4-O5-H26 178°; C1-C2-C6-C7 -125°; C13-C14-O16-C17 -84°; C14-O16-C17-F18 40° | 0.08
- 3: C1-C2-C3-N4 -179°; C3-N4-O5-H26 -179°; C1-C2-C6-C7 103°; C13-C14-O16-C17 -158°; C14-O16-C17-F18 -160° | 0.37
- 4: C1-C2-C3-N4 -175°; C3-N4-O5-H26 -179°; C1-C2-C6-C7 28°; C13-C14-O16-C17 -84°; C14-O16-C17-F18 -83° | 0.52
- 5: C1-C2-C3-N4 -173°; C3-N4-O5-H26 -179°; C1-C2-C6-C7 26°; C13-C14-O16-C17 171°; C14-O16-C17-F18 37° | 0.97